# Geometry (computed, isolated molecules, Å, at the energy minimum)

20
C5H10N2O2Si
O 1.5687 1.1937 2.0841
H 1.0322 -3.1246 -2.5451
N 0.6482 0.4458 1.7983
Si 2.0016 -2.0533 -2.2351
C -0.1185 -0.9957 -0.7805
C -0.2987 0.9362 0.6680
N -0.8946 -0.1344 -0.0108
H 0.3808 1.4830 0.0174
C -2.5695 1.9057 1.0449
H -3.0103 1.2626 0.2971
H -0.6775 -1.8584 -1.1217
H 1.7196 0.0241 -0.7627
H -0.8376 2.5353 2.0591
H -3.2169 2.6074 1.5485
H 2.4494 -1.4293 -3.4971
O 0.3883 -0.6125 2.3348
C 1.1663 -0.8323 -1.1342
C -1.2716 1.8639 1.3299
H -1.6486 -0.5767 0.4883
H 3.1886 -2.6405 -1.5833
SMILES: C=C[C@H](N/C=C/[SiH3])[N+](=O)[O-]

28
C11H15NSi
C 0.0549 -1.2588 2.9245
C 0.2586 -0.7620 -1.0150
H 0.7423 2.0124 -2.0726
H 1.1093 0.6453 1.4394
Si 1.8666 -1.4940 3.1409
C -0.5265 -0.3090 2.1648
H -0.6263 -1.9362 3.4238
H 0.8482 -2.4410 -2.2102
H -2.6640 -0.3615 -3.5029
H 0.3133 3.2451 0.7055
H 2.4085 -0.8221 4.3413
C 0.8016 2.7323 -1.2681
H 2.1902 -2.9307 3.2390
C -0.6593 0.2695 -0.8357
C -1.7109 0.4021 -1.7408
H 1.3340 3.6531 -1.4561
C -1.8410 -0.4746 -2.8112
C 0.2348 2.5072 -0.0848
C -0.5214 1.2617 0.3012
H -1.5313 1.5679 0.5955
H -1.0187 -2.1869 -3.8143
H -1.6059 -0.2783 2.0544
H 2.5857 -0.9294 1.9709
N 0.1043 0.7200 1.4995
C -0.9174 -1.4998 -2.9862
H -2.4312 1.1997 -1.6063
C 0.1314 -1.6418 -2.0852
H 1.0702 -0.8902 -0.3112
SMILES: C=C[C@H](N/C=C\[SiH3])c1ccccc1

27
C10H14N2Si
H 1.4377 -0.8380 -1.3834
H 3.2543 -2.4788 -0.9712
H 1.2886 1.2541 0.7134
H 1.7011 -3.5124 2.6816
C 2.4727 -2.3356 -0.2361
N 2.5682 -3.0777 0.8701
C 0.5837 1.7299 0.0398
H -1.1026 -0.0427 1.2639
C -1.7990 -1.0557 -0.4620
H -0.1883 -1.9317 2.4276
H -3.2941 -0.8844 1.0103
Si -0.4313 4.0095 -1.3382
C -3.0191 -1.2532 0.0310
H -3.7705 -1.7909 -0.5281
C 0.6866 3.0445 -0.2359
C 0.5541 -2.0209 1.6456
C 1.4538 -1.4206 -0.4735
C -0.7138 -0.3259 0.2780
H -1.5288 -1.4285 -1.4437
N -0.3315 0.8445 -0.5021
H -0.6963 5.3432 -0.7648
H -1.1177 1.2846 -0.9576
C 1.6126 -2.9092 1.7872
C 0.4640 -1.2547 0.4892
H 1.5133 3.5546 0.2430
H 0.1268 4.1965 -2.6939
H -1.7243 3.2996 -1.4902
SMILES: C=C[C@H](N/C=C\[SiH3])c1ccncc1